# Computed acidities (isolated molecules, 298.15 K, ±2 kJ/mol)

## CC(=O)Nc1cc(C#N)cc(N)n1

ion formed: atom; deprotonation enthalpy (kJ/mol)
CC(=O)[N-]c1cc(C#N)cc(N)n1: N; 1431.3
CC(=O)Nc1cc(C#N)cc([NH-])n1: N; 1446.1
[CH2-]C(=O)Nc1cc(C#N)cc(N)n1: C; 1497.6

## C=CCCOCOCc1ccc(N)cc1

C=CCCOCOCc1ccc([NH-])cc1: N; 1518.2

## C=CC1COC(C(=O)OC)C(C#N)C1

C=CC1CO[C-](C(=O)OC)C(C#N)C1: C; 1497.7
C=CC1COC(C(=O)OC)[C-](C#N)C1: C; 1509.3